# Calculated reaction thermochemistry (isolated molecules, 298.15 K, machine-learned potential, ±3 kJ/mol)

reaction	type	heat of reaction (kJ/mol)
O=S(=O)(CCl)c1cc(Cl)nc(S)n1 + Cl (hydrogen chloride) -> CS(=O)(=O)c1cc(Cl)nc(S)n1 + ClCl (chlorine)	reverse of the chlorination of a saturated carbon	95
CS(=O)(=O)c1nc(S)nc(Cl)c1Cl + Cl (hydrogen chloride) -> CS(=O)(=O)c1cc(Cl)nc(S)n1 + ClCl (chlorine)	reverse of the chlorination of the aromatic ring	92
CS(=O)(=O)c1nc(S)nc(Cl)c1[N+](=O)[O-] + O (water) -> CS(=O)(=O)c1cc(Cl)nc(S)n1 + O[N+](=O)[O-] (nitric acid)	reverse of the nitration of the aromatic ring with nitric acid	60